C48 fullerenes with a closed shell (±4 kcal/mol), calculated:

| cage | pairs of pentagons that share an edge | roundness (shortest over longest axis) | energy above the lowest C48 cage with a closed shell (kcal/mol) |
| --- | --- | --- | --- |
| C48 no. 75 | 11 | 0.67 | 101.8 |
| C48 no. 150 | 8 | 0.86 | 21.5 |
| C48 no. 73 | 10 | 0.73 | 64.0 |
| C48 no. 62 | 11 | 0.79 | 86.6 |

---

Isomers of C60 with a closed shell (machine-learned potential, ±0.17 eV):

cage          pairs of pentagons that share an edge  roundness (shortest over longest axis)  energy above the lowest C60 cage with a closed shell (eV)
C60 no. 803   5                                      0.75                                    4.48
C60 no. 1705  5                                      0.85                                    4.82
C60 no. 1679  5                                      0.87                                    5.01
C60 no. 1123  6                                      0.66                                    5.76
C60 no. 1646  6                                      0.78                                    5.92
C60 no. 581   7                                      0.75                                    6.15
C60 no. 1735  6                                      0.73                                    6.41
C60 no. 1365  7                                      0.86                                    6.42
C60 no. 851   7                                      0.82                                    6.52
C60 no. 880   7                                      0.77                                    6.52
C60 no. 409   7                                      0.67                                    6.73
C60 no. 1143  7                                      0.72                                    6.81
C60 no. 1174  7                                      0.73                                    6.87
C60 no. 1245  7                                      0.72                                    7.23
C60 no. 1319  7                                      0.73                                    7.26
C60 no. 719   8                                      0.69                                    7.59
C60 no. 808   8                                      0.75                                    7.65
C60 no. 640   8                                      0.69                                    7.98
C60 no. 1170  8                                      0.66                                    8.17
C60 no. 655   8                                      0.67                                    8.24
C60 no. 657   8                                      0.66                                    8.31
C60 no. 155   9                                      0.61                                    8.35
C60 no. 1056  8                                      0.69                                    8.46
C60 no. 194   9                                      0.66                                    8.63
C60 no. 571   10                                     0.66                                    9.44
C60 no. 147   10                                     0.60                                    9.78
C60 no. 580   10                                     0.68                                    10.00
C60 no. 24    12                                     0.55                                    11.44
C60 no. 76    11                                     0.57                                    11.45
C60 no. 73    12                                     0.55                                    12.61